Conformers, computed (isolated molecules, atoms numbered as in the SMILES, hydrogens last, from a machine-learned potential, ±0.4 kJ/mol)

**CN[C@@H]1CC[C@H]2CCCN(C(=O)OC)[C@@]21C**

conformer: shape | ΔE (kJ/mol)
1: C1-N2-C3-C4 -81°; C9-N10-C11-O12 164°; N10-C11-O13-C14 -176° | 0.0
2: C1-N2-C3-C4 -79°; C9-N10-C11-O12 177°; N10-C11-O13-C14 -180° | 3.3
3: C1-N2-C3-C4 -80°; C9-N10-C11-O12 -4°; N10-C11-O13-C14 179° | 5.3

**CN[C@@H]1CC[C@@H]2CCN(C(N)=O)[C@H]21**

1: C1-N2-C3-C4 -67°; C8-N9-C10-N11 -162°; N9-C10-N11-H28 -167°; hydrogen bond N11-H···N2 1.96 Å | 0.0
2: C1-N2-C3-C4 -75°; C8-N9-C10-N11 18°; N9-C10-N11-H28 165°; hydrogen bond N2-H···O12 2.06 Å | 4.2
3: C1-N2-C3-C4 58°; C8-N9-C10-N11 -164°; N9-C10-N11-H28 -167°; hydrogen bond N11-H···N2 1.97 Å | 5.2

**CN[C@@H]1CC[C@H]2CCN(C(N)=O)[C@@H]21**

1: C1-N2-C3-C4 -62°; C8-N9-C10-N11 173°; N9-C10-N11-H28 36°; hydrogen bond N11-H···N2 2.09 Å | 0.0
2: C1-N2-C3-C4 -77°; C8-N9-C10-N11 -16°; N9-C10-N11-H28 -164° | 0.8
3: C1-N2-C3-C4 -80°; C8-N9-C10-N11 170°; N9-C10-N11-H28 -168° | 3.7
4: C1-N2-C3-C4 59°; C8-N9-C10-N11 171°; N9-C10-N11-H28 34°; hydrogen bond N11-H···N2 2.08 Å | 6.3

**CN[C@@H]1CC[C@@H]2CCN[C@@H]2[C@@H](OC(F)(F)F)S1**

1: C1-N2-C3-C4 -160°; C10-C11-O12-C13 -135°; C11-O12-C13-F14 -178° | 0.0
2: C1-N2-C3-C4 -67°; C10-C11-O12-C13 -138°; C11-O12-C13-F14 -178° | 2.6
3: C1-N2-C3-C4 -164°; C10-C11-O12-C13 -141°; C11-O12-C13-F14 -59° | 4.2
4: C1-N2-C3-C4 -156°; C10-C11-O12-C13 -143°; C11-O12-C13-F14 -55° | 5.2

**CN[C@@H]1CC[C@@H]2CCN[C@@H]2[C@H](OC(F)(F)F)S1**

1: C1-N2-C3-C4 -169°; C10-C11-O12-C13 141°; C11-O12-C13-F14 -67° | 0.0
2: C1-N2-C3-C4 -172°; C10-C11-O12-C13 64°; C11-O12-C13-F14 40° | 9.8
3: C1-N2-C3-C4 -173°; C10-C11-O12-C13 127°; C11-O12-C13-F14 -63° | 11.4
4: C1-N2-C3-C4 -62°; C10-C11-O12-C13 142°; C11-O12-C13-F14 -67° | 13.2
5: C1-N2-C3-C4 62°; C10-C11-O12-C13 63°; C11-O12-C13-F14 160° | 15.1

**CN[C@@H]1CC[C@@H]2CCN[C@H]2[C@H](OC(F)(F)F)S1**

1: C1-N2-C3-C4 -171°; C10-C11-O12-C13 141°; C11-O12-C13-F14 59° | 0.0
2: C1-N2-C3-C4 -157°; C10-C11-O12-C13 139°; C11-O12-C13-F14 177° | 5.7
3: C1-N2-C3-C4 -63°; C10-C11-O12-C13 138°; C11-O12-C13-F14 56° | 10.5
4: C1-N2-C3-C4 -156°; C10-C11-O12-C13 134°; C11-O12-C13-F14 177° | 15.1
5: C1-N2-C3-C4 71°; C10-C11-O12-C13 -55°; C11-O12-C13-F14 75° | 17.2